Conformers (calculated, gas phase, atoms numbered as in the SMILES, hydrogens last, machine-learned potential, ±0.1 kcal/mol)

COC(=O)[C@@H]1CC[C@H]([C@H]2CO2)C1=O

conformer: shape | energy above the lowest (kcal/mol)
1: C1-O2-C3-O4 6°; O2-C3-C5-C6 175°; C7-C8-C9-C10 -146° | 0.00
2: C1-O2-C3-O4 3°; O2-C3-C5-C6 -147°; C7-C8-C9-C10 -19° | 0.41
3: C1-O2-C3-O4 3°; O2-C3-C5-C6 -160°; C7-C8-C9-C10 -149° | 0.89
4: C1-O2-C3-O4 -2°; O2-C3-C5-C6 53°; C7-C8-C9-C10 -143° | 1.31
5: C1-O2-C3-O4 -1°; O2-C3-C5-C6 66°; C7-C8-C9-C10 -34° | 1.75

C=CNC[C@@](F)(CC(=O)OC)O[C@@H](Nc1nn[nH]n1)c1nnon1

1: C1-C2-N3-C4 -12°; C2-N3-C4-C5 179°; N3-C4-C5-F6 169°; C4-C5-C7-C8 48°; C5-C7-C8-O9 -110°; hydrogen bond N3-H···N24 2.29 Å | 0.00
2: C1-C2-N3-C4 148°; C2-N3-C4-C5 -59°; N3-C4-C5-F6 -163°; C4-C5-C7-C8 -56°; C5-C7-C8-O9 67° | 0.52
3: C1-C2-N3-C4 147°; C2-N3-C4-C5 -67°; N3-C4-C5-F6 -163°; C4-C5-C7-C8 -56°; C5-C7-C8-O9 63°; hydrogen bond N3-H···O9 2.26 Å | 0.67
4: C1-C2-N3-C4 -13°; C2-N3-C4-C5 -167°; N3-C4-C5-F6 59°; C4-C5-C7-C8 -67°; C5-C7-C8-O9 -97° | 1.73
5: C1-C2-N3-C4 13°; C2-N3-C4-C5 -176°; N3-C4-C5-F6 -54°; C4-C5-C7-C8 72°; C5-C7-C8-O9 -22° | 2.12